**Conformers (computed, isolated molecules, atoms numbered as in the SMILES, hydrogens last, ±0.4 kJ/mol)**

FC(F)(F)O[C@@H]1CCCC[C@H]2S[C@@H](S)C[C@@H]2C1

conformer: shape | relative energy (kJ/mol)
- 1: F1-C2-O5-C6 -61°; C2-O5-C6-C7 -104°; S12-C13-S14-H29 -171° | 0.00
- 2: F1-C2-O5-C6 -61°; C2-O5-C6-C7 -109°; S12-C13-S14-H29 46° | 2.80
- 3: F1-C2-O5-C6 -177°; C2-O5-C6-C7 -131°; S12-C13-S14-H29 -175° | 5.05
- 4: F1-C2-O5-C6 76°; C2-O5-C6-C7 -71°; S12-C13-S14-H29 -44° | 5.87

FC(F)(F)O[C@@H]1CCCC[C@H]2S[C@@H](S)C[C@H]2C1

- 1: F1-C2-O5-C6 -59°; C2-O5-C6-C7 -126°; S12-C13-S14-H29 56° | 0.00
- 2: F1-C2-O5-C6 44°; C2-O5-C6-C7 -165°; S12-C13-S14-H29 56° | 2.47
- 3: F1-C2-O5-C6 78°; C2-O5-C6-C7 -65°; S12-C13-S14-H29 -170° | 4.02
- 4: F1-C2-O5-C6 77°; C2-O5-C6-C7 -68°; S12-C13-S14-H29 56° | 4.21
- 5: F1-C2-O5-C6 43°; C2-O5-C6-C7 -164°; S12-C13-S14-H29 -56° | 4.73